Deprotonation enthalpies of CC(=N)CC#N, computed (isolated molecules, 298.15 K, ±1.8 kJ/mol)

ion formed	atom	deprotonation enthalpy (kJ/mol)
CC(=N)[CH-]C#N	C	1447